Calculated torsional energies (isolated molecules, the rest relaxed at each angle, atoms numbered as in the SMILES, hydrogens last, ±0.1 kcal/mol)

COC/N=C/[SiH3]

| O2-C3-N4-C5 angle (degrees) | torsional energy (kcal/mol) |
| --- | --- |
| -165 | 1.6 |
| -150 | 1.3 |
| -135 | 1.1 |
| -120 | 1.2 |
| -105 | 1.7 |
| -90 | 2.4 |
| -75 | 3.0 |
| -60 | 3.1 |
| -45 | 2.3 |
| -30 | 1.0 |
| -15 | 0.0 |
| 0 | 0.0 |
| 15 | 0.0 |
| 30 | 1.0 |
| 45 | 2.3 |
| 60 | 3.1 |
| 75 | 3.0 |
| 90 | 2.4 |
| 105 | 1.7 |
| 120 | 1.2 |
| 135 | 1.1 |
| 150 | 1.3 |
| 165 | 1.6 |
| 180 | 1.8 |

C/N=C(/C)C(=O)OC

| C3-C5-O7-C8 angle (degrees) | torsional energy (kcal/mol) |
| --- | --- |
| -165 | 0.7 |
| -150 | 2.8 |
| -135 | 5.8 |
| -120 | 9.1 |
| -105 | 11.9 |
| -90 | 12.7 |
| -75 | 11.9 |
| -60 | 10.1 |
| -45 | 8.4 |
| -30 | 7.0 |
| -15 | 6.1 |
| 0 | 5.8 |
| 15 | 6.1 |
| 30 | 7.0 |
| 45 | 8.4 |
| 60 | 10.1 |
| 75 | 11.9 |
| 90 | 12.7 |
| 105 | 11.9 |
| 120 | 9.1 |
| 135 | 5.8 |
| 150 | 2.8 |
| 165 | 0.7 |
| 180 | 0.0 |

ClC(Cl)Oc1ccccc1

| C2-O4-C5-C6 angle (degrees) | torsional energy (kcal/mol) |
| --- | --- |
| -165 | 0.0 |
| -150 | 0.2 |
| -135 | 0.7 |
| -120 | 0.8 |
| -105 | 0.7 |
| -90 | 0.9 |
| -75 | 0.7 |
| -60 | 0.9 |
| -45 | 0.6 |
| -30 | 0.2 |
| -15 | 0.0 |
| 0 | 0.1 |
| 15 | 0.0 |
| 30 | 0.2 |
| 45 | 0.6 |
| 60 | 0.9 |
| 75 | 0.7 |
| 90 | 0.9 |
| 105 | 0.7 |
| 120 | 0.8 |
| 135 | 0.7 |
| 150 | 0.2 |
| 165 | 0.0 |
| 180 | 0.1 |

N#CC/C=C/C=O

| C4-C5-C6-O7 angle (degrees) | torsional energy (kcal/mol) |
| --- | --- |
| -165 | 0.3 |
| -150 | 1.3 |
| -135 | 2.9 |
| -120 | 4.9 |
| -105 | 6.7 |
| -90 | 7.3 |
| -75 | 6.5 |
| -60 | 5.0 |
| -45 | 3.6 |
| -30 | 2.5 |
| -15 | 2.0 |
| 0 | 1.9 |
| 15 | 2.0 |
| 30 | 2.5 |
| 45 | 3.6 |
| 60 | 5.0 |
| 75 | 6.5 |
| 90 | 7.3 |
| 105 | 6.7 |
| 120 | 4.9 |
| 135 | 2.9 |
| 150 | 1.3 |
| 165 | 0.3 |
| 180 | 0.0 |